Acidities (calculated, isolated molecules, 298.15 K, ±0.5 kcal/mol)

COC=CCS(C)(=O)=O

| ion formed | atom | deprotonation enthalpy (kcal/mol) |
| --- | --- | --- |
| COC=C[CH-]S(C)(=O)=O | C | 358.4 |
| [CH2-]S(=O)(=O)CC=COC | C | 366.2 |

COC=CC[N+](=O)[O-]

| ion formed | atom | deprotonation enthalpy (kcal/mol) |
| --- | --- | --- |
| COC=C[CH-][N+](=O)[O-] | C | 347.4 |

COCC=CCB(O)O

| ion formed | atom | deprotonation enthalpy (kcal/mol) |
| --- | --- | --- |
| COCC=CCB([O-])O | O | 358.4 |